Calculated bond lengths and angles (gas phase, atoms numbered as in the SMILES, hydrogens last)

COC(Cc1ccc(Cl)cc1)(NC(C)=O)OC

bond	length (Å)
C1-O2	1.420
O2-C3	1.389
C3-C4	1.532
C4-C5	1.503
C5:C6	1.395
C6:C7	1.390
C7:C8	1.388
C8-Cl9	1.733
C8:C10	1.387
C10:C11	1.391
C3-N12	1.446
N12-C13	1.363
C13-C14	1.509
C13=O15	1.217
C3-O16	1.413
O16-C17	1.418
C11:C5	1.395

angle	value (degrees)
C1-O2-C3	115.3
O2-C3-C4	105.3
O2-C3-N12	113.1
O2-C3-O16	111.8
C4-C3-N12	113.0
C4-C3-O16	113.2
N12-C3-O16	100.7
C3-C4-C5	113.3
C4-C5-C6	121.7
C4-C5-C11	119.9
C6-C5-C11	118.4
C5-C6-C7	121.2
C6-C7-C8	119.1
C7-C8-Cl9	119.4

COC(Cc1ccc(Cl)cc1)(OC)C(F)(F)F

bond	length (Å)
C1-O2	1.427
O2-C3	1.393
C3-C4	1.533
C4-C5	1.505
C5:C6	1.395
C6:C7	1.388
C7:C8	1.389
C8-Cl9	1.732
C8:C10	1.386
C10:C11	1.390
C3-O12	1.398
O12-C13	1.420
C3-C14	1.549
C14-F15	1.331
C14-F16	1.332
C14-F17	1.336
C11:C5	1.393

angle	value (degrees)
C1-O2-C3	116.7
O2-C3-C4	106.2
O2-C3-O12	112.8
O2-C3-C14	111.8
C4-C3-O12	112.1
C4-C3-C14	111.3
O12-C3-C14	102.9
C3-C4-C5	116.0
C4-C5-C6	121.0
C4-C5-C11	120.4
C6-C5-C11	118.7
C5-C6-C7	120.9
C6-C7-C8	119.2
C7-C8-Cl9	119.4